# Computed tautomeric equilibria (isolated molecules, 298.15 K, ±0.5 kcal/mol)

tautomer A,tautomer B,ΔH (A to B) (kcal/mol),ΔG (A to B) (kcal/mol)
CC(=O)C=C(O)c1ccncc1,C=C(O)C=C(O)c1ccncc1,17.7,17.9
CC(=O)C=C(O)c1ccncc1,C=C(O)CC(=O)c1ccncc1,15.1,15.4
CC(=O)C=C(O)c1ccncc1,CC(O)=CC(=O)c1ccncc1,-0.1,0.3
CC(=O)C=C(O)c1ccncc1,CC(=O)CC(=O)c1ccncc1,3.8,3.3
O=[N+]([O-])c1ccc(CC(=S)CCl)cc1,O=[N+]([O-])c1ccc(CC(S)=CCl)cc1,-0.6,-0.8
O=[N+]([O-])c1ccc(CC(=S)CCl)cc1,O=[N+]([O-])c1ccc(C=C(S)CCl)cc1,-1.3,-1.5
C#CC1CC(=O)N(C(=O)O)C1,C#CC1C=C(O)N(C(=O)O)C1,22.1,21.5
CC(=O)C1CCSC(O)(S)O1,C=C(O)C1CCSC(O)(S)O1,11.8,12.2
CC(=O)C1CCSC(O)(S)O1,CC(O)=C1CCSC(O)(S)O1,8.5,8.6
CN(C)C(=O)Cc1ccccc1,CN(C)C(O)=Cc1ccccc1,20.8,21.9
CC(=O)NC(N)C(=O)OCCO,CC(O)=NC(=N)C(O)OCCO,20.0,21.3
CC(=O)NC(N)C(=O)OCCO,C=C(O)N=C(N)C(O)OCCO,34.2,34.9
CC(=O)NC(N)C(=O)OCCO,CC(=O)NC(=N)C(O)OCCO,14.4,14.3
CC(=O)NC(N)C(=O)OCCO,CC(O)=NC(N)=C(O)OCCO,30.4,30.4